## Isomers (computed, gas phase, 298.15 K)

### C8H15N (±1.7 kJ/mol)

{"isomer": "C=CC[C@@H](CN)C(=C)C", "delta_h_relative_to_the_lowest_isomer_listed_kj_per_mol": 0.0}
{"isomer": "C=CC[C@@H](CN)C1CC1", "delta_h_relative_to_the_lowest_isomer_listed_kj_per_mol": 39.0}
{"isomer": "C#CC[C@@H](CN)C(C)C", "delta_h_relative_to_the_lowest_isomer_listed_kj_per_mol": 53.6}
{"isomer": "C#CC[C@@H](CN)CCC", "delta_h_relative_to_the_lowest_isomer_listed_kj_per_mol": 55.9}
{"isomer": "C#CCNCC(C)(C)C", "delta_h_relative_to_the_lowest_isomer_listed_kj_per_mol": 70.1}
{"isomer": "C1CC1CNCC1CC1", "delta_h_relative_to_the_lowest_isomer_listed_kj_per_mol": 87.9}

### C11H18N2O (±1 kJ/mol)

{"isomer": "O=C[C@@H]1C[C@@]23CC[C@@H]2NCC[C@H]3CN1", "delta_h_relative_to_the_lowest_isomer_listed_kj_per_mol": 0.0}
{"isomer": "O=C[C@@H]1C[C@@]23CC[C@@H]2NCC[C@@H]3CN1", "delta_h_relative_to_the_lowest_isomer_listed_kj_per_mol": 3.2}
{"isomer": "O=C[C@@H]1C[C@@]23CC[C@H]2NCC[C@H]3CN1", "delta_h_relative_to_the_lowest_isomer_listed_kj_per_mol": 33.6}
{"isomer": "O=C[C@@H]1C[C@@]23CC[C@H]2NCC[C@@H]3CN1", "delta_h_relative_to_the_lowest_isomer_listed_kj_per_mol": 127.3}

### C9H8BrFO (±0.9 kJ/mol)

{"isomer": "O[C@@H](Br)/C=C/c1ccc(F)cc1", "delta_h_relative_to_the_lowest_isomer_listed_kj_per_mol": 0.0}
{"isomer": "O[C@@H](Br)/C=C\\c1ccc(F)cc1", "delta_h_relative_to_the_lowest_isomer_listed_kj_per_mol": 5.5}

### C10H13NO (±0.9 kJ/mol)

{"isomer": "COCC/C=C/c1ccncc1", "delta_h_relative_to_the_lowest_isomer_listed_kj_per_mol": 0.0}
{"isomer": "COCC/C=C\\c1ccncc1", "delta_h_relative_to_the_lowest_isomer_listed_kj_per_mol": 6.6}

### C6H10N2 (±1.5 kJ/mol)

{"isomer": "CCc1ccc(N)[nH]1", "delta_h_relative_to_the_lowest_isomer_listed_kj_per_mol": 0.0}
{"isomer": "Cc1c[nH]cc1CN", "delta_h_relative_to_the_lowest_isomer_listed_kj_per_mol": 14.8}
{"isomer": "N#CC1CCNCC1", "delta_h_relative_to_the_lowest_isomer_listed_kj_per_mol": 15.4}
{"isomer": "CCn1cccc1N", "delta_h_relative_to_the_lowest_isomer_listed_kj_per_mol": 19.6}
{"isomer": "CC(C)c1cc[nH]n1", "delta_h_relative_to_the_lowest_isomer_listed_kj_per_mol": 22.7}
{"isomer": "C=C(C)[C@@](C)(N)C#N", "delta_h_relative_to_the_lowest_isomer_listed_kj_per_mol": 57.1}
{"isomer": "CCN(C)/C=C/C#N", "delta_h_relative_to_the_lowest_isomer_listed_kj_per_mol": 74.0}
{"isomer": "NCN1C=CC=CC1", "delta_h_relative_to_the_lowest_isomer_listed_kj_per_mol": 102.6}

### C6H9Cl (±0.7 kJ/mol)

{"isomer": "C[C@@H]1C[C@H]1/C=C\\Cl", "delta_h_relative_to_the_lowest_isomer_listed_kj_per_mol": 0.0}
{"isomer": "C[C@@H]1C[C@@H]1/C=C\\Cl", "delta_h_relative_to_the_lowest_isomer_listed_kj_per_mol": 4.7}
{"isomer": "C[C@@H]1C[C@H]1/C=C/Cl", "delta_h_relative_to_the_lowest_isomer_listed_kj_per_mol": 7.3}
{"isomer": "C[C@@H]1C[C@@H]1/C=C/Cl", "delta_h_relative_to_the_lowest_isomer_listed_kj_per_mol": 9.3}